Reaction enthalpies from bond strengths, computed (gas phase, 298.15 K, bond dissociation enthalpies in kJ/mol, ±3 kJ/mol):

CC(=O)NN1CCC(Cc2ccccc2)CC1 + CCl → CNC(C)=O + ClN1CCC(Cc2ccccc2)CC1
Broken: N-N in CC(=O)NN1CCC(Cc2ccccc2)CC1 304.6, C-Cl in CCl 349.7
Formed: N-C in CNC(C)=O 394.4, N-Cl in ClN1CCC(Cc2ccccc2)CC1 249.6
ΔH = 654.3 - 644.0 = 10.3 kJ/mol